Calculated dissociation curves of chloride ([Cl-]) and hydrogen cyanide (C#N), Cl···H (isolated molecules, molecules kept rigid in the shapes that they have in contact, zero with the same shapes far apart, machine-learned potential, ±0.1 kcal/mol):

| distance (Å) | energy (kcal/mol) |
| --- | --- |
| 1.67 | -15.7 |
| 1.87 | -21.5 |
| 2.07 | -22.9 |
| 2.27 | -22.1 |
| 2.47 | -20.5 |
| 2.77 | -17.6 |
| 3.07 | -15.0 |
| 3.57 | -11.5 |
| 4.07 | -9.0 |
| 5.07 | -6.0 |
| 6.07 | -4.2 |
| 8.07 | -2.4 |